# Calculated isomers (isolated molecules, 298.15 K)

## C15H11F3 (±1.2 kJ/mol)

isomer: ΔH relative to the lowest isomer listed (kJ/mol)
FC(F)(F)c1ccc([C@H]2C=CC3=CC=C[C@H]32)cc1: 0.8
FC(F)(F)c1ccc([C@H]2C=CC3=CC=C[C@@H]32)cc1: 0.0

## C15H20N2O (±1.2 kJ/mol)

CN[C@]1(NC(=O)c2ccccc2)[C@H](C)[C@H]2CC[C@H]21: 0.0
CN[C@]1(NC(=O)c2ccccc2)[C@H]2CC[C@H]2[C@H]1C: 1.1

## C10H15NOSi (±2 kJ/mol)

C[Si](C)(C)CC(=O)c1ccncc1: 70.5
CC(=O)CC[SiH2]c1ccc(N)cc1: 141.6
C[Si](C)(C)c1ccc(C(N)=O)cc1: 0.0
Nc1ccc([C@H](C[SiH3])CC=O)cc1: 203.1
C[Si](C)(C)c1cccc(/C=N/O)c1: 207.0

## C10H17NOS (±1 kJ/mol)

CC(=O)[C@H]1C[C@@H](CN)[C@H]2SCC[C@H]21: 7.3
CC(=O)[C@H]1C[C@H](CN)[C@@H]2SCC[C@H]21: 35.0
CC(=O)[C@H]1C[C@@H](CN)[C@@H]2SCC[C@H]21: 29.3
CC(=O)[C@H]1C[C@H](CN)[C@@H]2SCC[C@@H]21: 0.0